Effects of one substituent (computed, gas phase, 298.15 K, from a machine-learned potential, ±0.03 eV)

**Bond dissociation enthalpy**

substituent: molecule | product | bond dissociation enthalpy (eV)
methoxycarbonyl: COC(=O)CNC(=O)c1cccc(O)c1 | COC(=O)C[N]C(=O)c1cccc(O)c1 + [H] | 4.729
amino: NCNC(=O)c1cccc(O)c1 | NC[N]C(=O)c1cccc(O)c1 + [H] | 4.634
trifluoromethyl: O=C(NCC(F)(F)F)c1cccc(O)c1 | O=C([N]CC(F)(F)F)c1cccc(O)c1 + [H] | 4.659
cyclopropyl: O=C(NCC1CC1)c1cccc(O)c1 | O=C([N]CC1CC1)c1cccc(O)c1 + [H] | 4.607
chloro: O=C(NCCl)c1cccc(O)c1 | O=C([N]CCl)c1cccc(O)c1 + [H] | 4.715

**Deprotonation enthalpy**

substituent: molecule | product | deprotonation enthalpy (eV)
cyclopropyl: COP(=O)(O)OCC1CC1 | COP(=O)([O-])OCC1CC1 | 14.283
dimethylamino: COP(=O)(O)OCN(C)C | COP(=O)([O-])OCN(C)C | 14.303
4-aminophenyl: COP(=O)(O)OCc1ccc(N)cc1 | COP(=O)([O-])OCc1ccc(N)cc1 | 14.266
4-methylphenyl: COP(=O)(O)OCc1ccc(C)cc1 | COP(=O)([O-])OCc1ccc(C)cc1 | 14.215
4-chlorophenyl: COP(=O)(O)OCc1ccc(Cl)cc1 | COP(=O)([O-])OCc1ccc(Cl)cc1 | 14.074

**Imine formation with methylamine with CN**

substituent: molecule | product | reaction enthalpy (eV)
4-aminophenyl: CSCC(=O)Cc1ccc(N)cc1 | CN=C(CSC)Cc1ccc(N)cc1 + O | -0.018
acetoxy: CSCC(=O)COC(C)=O | CN=C(COC(C)=O)CSC + O | -0.048
methoxy: COCC(=O)CSC | CN=C(COC)CSC + O | -0.013
fluoro: CSCC(=O)CF | CN=C(CF)CSC + O | -0.034
vinyl: C=CCC(=O)CSC | C=CCC(CSC)=NC + O | -0.057